# Vibrations, computed (gas phase, harmonic)

## O=C(N[C@H]1C[C@H]2CCC[C@H]2CN1)[C@H]1NCC[C@@H]1S, C13H23N3OS

Vibrational wavenumbers, cm⁻¹: 18, 27, 39, 42, 84, 104, 128, 151, 188, 199, 224, 239, 275, 287, 311, 325, 369, 391, 405, 441, 467, 500, 522, 545, 573, 603, 622, 671, 699, 742, 763, 787, 813, 831, 838, 880, 890, 900, 925, 932, 943, 953, 962, 971, 996, 1004, 1033, 1038, 1048, 1049, 1073, 1086, 1122, 1128, 1135, 1158, 1167, 1176, 1192, 1198, 1202, 1215, 1226, 1247, 1255, 1275, 1282, 1294, 1298, 1306, 1323, 1326, 1335, 1338, 1346, 1349, 1350, 1365, 1375, 1381, 1390, 1402, 1412, 1479, 1489, 1491, 1493, 1496, 1500, 1512, 1519, 1532, 1542, 1720, 2690, 2996, 3010, 3022, 3030, 3035, 3038, 3040, 3045, 3046, 3046, 3058, 3060, 3086, 3092, 3092, 3093, 3105, 3107, 3126, 3513, 3563, 3579
Zero-point energy: 226.9 kcal/mol
Entropy at 298.15 K (vibrations below 60 cm^-1 counted as 60): 559.2 J/(mol K)
Rotational constants (GHz): 0.906, 0.165, 0.147

## O=C(N[C@H]1C[C@H]2CCC[C@H]2CN1)[C@@H]1NCC[C@H]1S, C13H23N3OS

Vibrational wavenumbers, cm⁻¹: 16, 35, 50, 68, 83, 106, 157, 163, 167, 186, 204, 224, 257, 302, 304, 332, 345, 367, 446, 478, 491, 541, 552, 606, 633, 666, 672, 693, 741, 759, 777, 797, 807, 837, 856, 869, 880, 894, 902, 914, 921, 936, 947, 969, 972, 989, 1020, 1022, 1037, 1056, 1067, 1073, 1088, 1090, 1100, 1134, 1164, 1190, 1200, 1203, 1206, 1213, 1232, 1244, 1248, 1256, 1266, 1283, 1304, 1307, 1313, 1318, 1323, 1327, 1343, 1349, 1359, 1374, 1384, 1389, 1395, 1408, 1426, 1449, 1482, 1490, 1492, 1495, 1509, 1510, 1519, 1525, 1549, 1724, 2705, 2941, 3009, 3037, 3040, 3044, 3048, 3050, 3053, 3063, 3067, 3072, 3080, 3090, 3092, 3094, 3096, 3110, 3119, 3135, 3536, 3572, 3576
Zero-point energy: 227.3 kcal/mol
Entropy at 298.15 K (vibrations below 60 cm^-1 counted as 60): 554.3 J/(mol K)
Rotational constants (GHz): 0.712, 0.232, 0.206

## C#C[C@H](Cl)N(c1nncc(CC(N)=O)n1)c1nncc(C(=O)O)n1, C12H9ClN8O3

Vibrational wavenumbers, cm⁻¹: 22, 31, 33, 44, 48, 58, 73, 92, 98, 114, 134, 159, 161, 177, 205, 239, 277, 284, 312, 342, 382, 389, 421, 431, 434, 452, 465, 487, 512, 518, 554, 569, 608, 634, 637, 652, 660, 678, 687, 704, 723, 729, 752, 792, 812, 819, 859, 873, 907, 925, 933, 953, 1023, 1026, 1043, 1058, 1081, 1093, 1110, 1161, 1178, 1196, 1206, 1218, 1251, 1275, 1287, 1338, 1344, 1378, 1388, 1390, 1439, 1464, 1472, 1499, 1569, 1580, 1584, 1599, 1624, 1766, 1830, 2189, 3072, 3148, 3149, 3210, 3238, 3460, 3573, 3713, 3771
Zero-point energy: 139.9 kcal/mol
Entropy at 298.15 K (vibrations below 60 cm^-1 counted as 60): 647.8 J/(mol K)
Rotational constants (GHz): 0.261, 0.209, 0.129

## O=[N+]([O-])c1cc(C#Cc2ccc(/C=C/B(O)O)cc2Cl)n[nH]1, C13H9BClN3O4

Vibrational wavenumbers, cm⁻¹: 12, 13, 19, 27, 57, 68, 89, 95, 106, 120, 157, 176, 180, 206, 220, 272, 318, 326, 393, 396, 437, 446, 472, 483, 491, 498, 508, 548, 558, 573, 588, 590, 622, 645, 662, 704, 706, 731, 762, 801, 831, 836, 848, 855, 872, 902, 933, 979, 991, 1011, 1020, 1034, 1035, 1074, 1124, 1157, 1195, 1216, 1245, 1250, 1283, 1297, 1303, 1351, 1363, 1383, 1410, 1430, 1433, 1484, 1511, 1541, 1583, 1586, 1602, 1645, 1672, 2296, 3127, 3152, 3187, 3209, 3211, 3296, 3658, 3864, 3897
Zero-point energy: 133.3 kcal/mol
Entropy at 298.15 K (vibrations below 60 cm^-1 counted as 60): 622.1 J/(mol K)
Rotational constants (GHz): 1.052, 0.065, 0.061

## O=[N+]([O-])c1cc(C#Cc2ccc(/C=C\B(O)O)cc2Cl)n[nH]1, C13H9BClN3O4

Vibrational wavenumbers, cm⁻¹: 11, 12, 16, 22, 36, 67, 80, 101, 107, 153, 169, 188, 196, 219, 229, 277, 320, 358, 384, 405, 438, 445, 450, 478, 487, 519, 539, 548, 567, 570, 587, 597, 644, 663, 688, 702, 704, 732, 761, 763, 782, 821, 838, 847, 855, 908, 929, 977, 991, 1013, 1020, 1033, 1035, 1076, 1124, 1158, 1193, 1195, 1243, 1247, 1281, 1296, 1308, 1317, 1363, 1410, 1423, 1434, 1459, 1486, 1511, 1542, 1582, 1583, 1602, 1648, 1665, 2297, 3107, 3137, 3185, 3208, 3226, 3296, 3659, 3851, 3894
Zero-point energy: 133.4 kcal/mol
Entropy at 298.15 K (vibrations below 60 cm^-1 counted as 60): 617.0 J/(mol K)
Rotational constants (GHz): 0.772, 0.078, 0.073